Isomers, calculated (gas phase, 298.15 K, ±0.3 kcal/mol):

C6H12NO2PS:

| isomer | enthalpy above the lowest of these (kcal/mol) |
| --- | --- |
| CP(C)[C@H]1C(=O)N[C@H]1[S@](C)=O | 2.6 |
| CP(C)[C@H]1C(=O)N[C@H]1[S@@](C)=O | 1.0 |
| CP(C)[C@H]1C(=O)N[C@@H]1[S@@](C)=O | 0.1 |
| CP(C)[C@H]1C(=O)N[C@@H]1[S@](C)=O | 0.0 |

C5H12N2O:

| isomer | enthalpy above the lowest of these (kcal/mol) |
| --- | --- |
| ONC1CCNCC1 | 64.6 |
| NNC1CCOCC1 | 57.2 |
| CN(C)C/C(O)=C/N | 46.3 |
| CN1COC[C@H](N)C1 | 43.4 |
| CN(C)CN(C)C=O | 35.0 |
| NCCC(=O)CCN | 28.8 |
| N[C@H]1CCC[C@@H](O)N1 | 22.4 |
| CC(C)(C)NC(N)=O | 0.0 |